Geometry and vibrations (computed, gas phase, Å, at the energy minimum)

O=S(=O)([C@H]1CC[C@H]2CCCC[C@@H]2C1)[C@@H]1C[C@@H](CCO)C1, C16H28O3S

48
O=S(=O)([C@H]1CC[C@H]2CCCC[C@@H]2C1)[C@@H]1C[C@@H](CCO)C1 C16H28O3S
H -0.856 3.534 1.486
C 0.599 1.825 1.318
C -1.443 -3.665 -0.920
H 0.470 -0.530 3.044
C 0.132 3.286 1.106
C 0.908 -1.365 1.102
H 1.227 3.864 -2.207
H -2.404 -1.686 0.710
H 1.329 1.650 2.107
H 2.163 1.939 -0.208
H -1.923 -1.313 3.108
H -0.756 5.268 -1.764
H -0.908 -4.661 -2.760
C -0.786 -3.032 0.302
H 1.644 -0.616 0.804
C 1.010 4.193 -1.188
H 1.845 -3.321 -0.549
H 1.354 -3.616 -2.961
C 1.084 1.793 -0.152
H 0.861 3.984 1.519
C 0.601 -3.184 -2.300
O -1.574 0.649 0.465
H 0.089 -2.402 -2.869
C 0.302 3.098 -0.422
H 0.113 -5.069 -1.393
H 0.443 7.255 -1.968
H -0.661 2.863 -0.877
H -2.145 -4.439 -0.600
H -2.032 -2.897 -1.434
H 1.468 -2.158 1.610
H -2.513 -3.212 1.577
C 1.265 -2.557 -1.079
H -0.234 -3.817 0.839
C 0.189 5.461 -1.247
O 0.950 6.443 -1.937
O -1.433 1.294 2.853
H -0.046 5.798 -0.232
H 1.968 4.418 -0.712
H 1.971 -1.780 -1.384
C 0.231 -1.970 -0.124
C -0.413 -4.244 -1.882
H -0.707 -2.577 3.083
C -1.176 -1.796 2.478
S -0.796 0.779 1.671
C -0.068 -0.796 2.131
C -1.820 -2.433 1.250
H 0.800 0.925 -0.742
H -0.321 -1.183 -0.649

Vibrational wavenumbers, cm⁻¹: 23, 36, 48, 68, 80, 88, 117, 128, 150, 166, 204, 221, 242, 246, 266, 267, 291, 314, 335, 351, 358, 379, 419, 432, 444, 448, 473, 490, 509, 536, 549, 650, 709, 727, 744, 767, 796, 814, 823, 851, 862, 882, 889, 897, 918, 949, 953, 971, 988, 991, 999, 1009, 1012, 1048, 1057, 1074, 1076, 1080, 1082, 1106, 1119, 1120, 1137, 1143, 1148, 1163, 1177, 1185, 1195, 1201, 1212, 1232, 1246, 1256, 1258, 1266, 1282, 1284, 1290, 1294, 1304, 1306, 1325, 1326, 1337, 1338, 1339, 1347, 1355, 1372, 1376, 1381, 1388, 1394, 1396, 1402, 1409, 1413, 1463, 1470, 1483, 1488, 1490, 1492, 1493, 1497, 1501, 1502, 1507, 1532, 2959, 3000, 3000, 3009, 3012, 3017, 3022, 3025, 3028, 3029, 3036, 3039, 3054, 3054, 3060, 3062, 3064, 3072, 3073, 3074, 3079, 3088, 3088, 3094, 3096, 3131, 3133, 3858
Zero-point energy: 1126 kJ/mol
Entropy at 298.15 K (vibrations below 60 cm^-1 counted as 60): 604.0 J/(mol K)
Rotational constants (GHz): 0.511, 0.166, 0.139

O=S(=O)([C@H]1CC[C@@H]2CCCC[C@H]2C1)[C@@H]1C[C@@H](CCO)C1, C16H28O3S

48
O=S(=O)([C@H]1CC[C@@H]2CCCC[C@H]2C1)[C@@H]1C[C@@H](CCO)C1 C16H28O3S
C -2.278 0.963 0.191
C -3.800 0.669 0.196
C -3.769 0.595 -1.351
H 4.751 0.753 -0.089
H 0.252 1.975 1.104
C 3.162 0.088 1.188
C 1.181 -1.325 0.548
C -6.215 0.789 -1.920
H 4.990 1.150 1.606
C 4.978 -2.007 0.180
C 2.654 -1.036 0.282
H -7.071 -0.913 -2.337
H 5.440 -1.227 2.128
H 5.570 -2.912 0.320
H 6.533 -0.672 0.873
H 0.679 0.766 2.308
H 2.661 2.124 1.689
H 2.755 -0.690 -0.757
H -4.594 1.389 -3.167
C 3.504 -2.292 0.443
C 4.639 0.366 0.930
C 2.312 1.340 1.014
C 5.486 -0.892 1.088
C -4.830 1.371 -2.101
H 1.060 -1.686 1.573
H 3.383 -2.671 1.464
H -4.115 -0.222 0.734
H 3.055 -0.257 2.226
H 0.373 0.247 -0.684
S -1.369 -0.479 0.676
O -1.726 -1.550 -0.216
H -6.956 1.432 -2.402
H 2.444 1.717 -0.005
H -6.457 0.731 -0.853
C 0.832 1.066 1.269
H -1.935 1.780 0.820
O -1.548 -0.654 2.093
H -3.750 -0.441 -1.679
O -6.220 -0.506 -2.504
H -4.840 2.408 -1.751
H -4.356 1.529 0.567
C -2.342 1.191 -1.337
H 0.818 -2.108 -0.119
H -1.594 0.680 -1.940
H 5.103 -1.703 -0.864
C 0.342 -0.061 0.366
H 3.138 -3.072 -0.228
H -2.331 2.255 -1.573

Vibrational wavenumbers, cm⁻¹: 21, 23, 32, 54, 77, 104, 128, 133, 142, 156, 174, 209, 225, 236, 250, 263, 285, 316, 335, 341, 380, 397, 410, 414, 447, 464, 486, 498, 507, 529, 552, 604, 689, 713, 769, 794, 816, 834, 836, 853, 864, 877, 882, 908, 931, 943, 946, 957, 984, 990, 998, 1013, 1021, 1044, 1057, 1073, 1076, 1078, 1097, 1101, 1121, 1123, 1135, 1145, 1148, 1154, 1167, 1171, 1182, 1217, 1220, 1232, 1245, 1256, 1259, 1271, 1277, 1281, 1288, 1300, 1302, 1306, 1314, 1321, 1323, 1342, 1343, 1355, 1360, 1370, 1374, 1381, 1386, 1390, 1394, 1405, 1407, 1411, 1455, 1471, 1477, 1485, 1489, 1493, 1493, 1494, 1497, 1505, 1509, 1528, 2967, 2980, 2999, 3006, 3012, 3013, 3018, 3019, 3022, 3030, 3040, 3042, 3043, 3057, 3061, 3062, 3067, 3069, 3072, 3075, 3080, 3092, 3098, 3111, 3116, 3124, 3134, 3860
Zero-point energy: 1126 kJ/mol
Entropy at 298.15 K (vibrations below 60 cm^-1 counted as 60): 606.6 J/(mol K)
Rotational constants (GHz): 0.897, 0.117, 0.115

C=C/C=C(\CO)C(=O)CC#N, C8H9NO2

20
C=C/C=C(\CO)C(=O)CC#N C8H9NO2
C -0.632 0.379 -0.384
O 2.406 -0.595 1.187
O 0.043 -0.993 2.748
H -0.318 0.253 -1.415
C -2.011 0.793 -0.229
C -2.800 1.008 -1.290
C 2.109 -0.432 -1.154
C -0.034 0.251 2.079
H -3.832 1.305 -1.174
N 0.869 -2.289 -2.517
C 1.622 -0.325 0.296
H -2.412 0.916 0.767
C 0.251 0.124 0.605
H 0.670 0.967 2.512
C 1.422 -1.472 -1.914
H -2.426 0.882 -2.298
H 0.966 -1.261 2.713
H 3.171 -0.660 -1.111
H 1.975 0.521 -1.666
H -1.038 0.628 2.246

Vibrational wavenumbers, cm⁻¹: 43, 54, 77, 118, 132, 162, 189, 246, 296, 353, 359, 401, 430, 453, 486, 529, 653, 682, 722, 770, 918, 946, 951, 959, 966, 1007, 1014, 1038, 1090, 1175, 1221, 1238, 1306, 1314, 1330, 1379, 1400, 1435, 1464, 1468, 1506, 1636, 1685, 1716, 2299, 3030, 3072, 3138, 3141, 3151, 3161, 3200, 3251, 3812
Zero-point energy: 410 kJ/mol
Entropy at 298.15 K (vibrations below 60 cm^-1 counted as 60): 448.1 J/(mol K)
Rotational constants (GHz): 1.067, 0.974, 0.583

C(=C/c1nccc2c1CCCCCC2)/c1ccccc1, C19H21N

41
C(=C/c1nccc2c1CCCCCC2)/c1ccccc1 C19H21N
H -1.162 0.512 0.962
C -2.050 -1.856 2.212
H -1.211 2.080 1.736
C 0.396 -1.709 2.515
C 2.749 -0.030 -1.708
H -3.941 -2.460 -0.533
C -1.793 -2.459 -0.481
C -0.768 1.529 0.902
C 0.246 1.963 -2.480
C 0.748 1.495 1.144
H 0.906 1.222 2.186
H 0.454 1.308 -3.329
C 1.963 0.878 -1.006
H -1.688 -2.713 -1.527
C -3.060 -2.321 0.077
C -0.657 -2.282 0.299
C -0.916 1.385 -1.678
C -0.771 -1.957 1.655
H -2.341 2.252 -0.319
H -0.706 0.344 -1.419
C 1.569 -1.171 2.155
H -0.045 2.932 -2.892
N 2.728 -1.569 0.120
C 1.537 2.152 -1.674
H 3.088 0.203 -2.709
H 2.339 -1.077 2.912
H -1.788 1.361 -2.332
C -3.185 -2.026 1.431
C 3.113 -1.224 -1.109
C -1.256 2.165 -0.399
H 3.742 -1.936 -1.628
H 2.328 2.488 -2.345
C 1.548 0.540 0.290
H 0.322 -2.413 -0.139
H 1.148 2.504 1.026
H -4.165 -1.931 1.878
H -0.880 3.190 -0.476
H 0.268 -1.974 3.559
H 1.391 2.939 -0.935
H -2.150 -1.624 3.265
C 1.949 -0.710 0.792

Vibrational wavenumbers, cm⁻¹: 25, 37, 52, 80, 98, 136, 157, 175, 215, 224, 240, 272, 302, 352, 380, 408, 412, 442, 450, 455, 485, 498, 533, 557, 576, 619, 627, 667, 709, 727, 740, 751, 776, 785, 801, 824, 841, 853, 862, 876, 900, 906, 936, 945, 976, 984, 988, 992, 1007, 1017, 1020, 1050, 1057, 1064, 1094, 1104, 1118, 1132, 1157, 1172, 1186, 1193, 1203, 1206, 1227, 1241, 1258, 1274, 1280, 1292, 1307, 1315, 1328, 1357, 1360, 1373, 1375, 1388, 1399, 1401, 1419, 1453, 1481, 1485, 1487, 1492, 1495, 1497, 1505, 1517, 1532, 1610, 1622, 1627, 1649, 1689, 3013, 3023, 3030, 3034, 3036, 3055, 3061, 3069, 3080, 3088, 3094, 3106, 3140, 3160, 3165, 3170, 3181, 3184, 3192, 3204, 3211
Zero-point energy: 930 kJ/mol
Entropy at 298.15 K (vibrations below 60 cm^-1 counted as 60): 539.4 J/(mol K)
Rotational constants (GHz): 0.491, 0.317, 0.258

O=C(c1cccnc1)[C@H]1CC[C@H]2SCC[C@@H]2S1, C13H15NOS2

32
O=C(c1cccnc1)[C@H]1CC[C@H]2SCC[C@@H]2S1 C13H15NOS2
H 1.289 -0.050 -3.589
O -1.370 0.663 1.213
H 0.234 1.623 -4.931
C -0.353 -1.300 0.322
C -0.473 -0.153 1.307
C -1.142 -0.352 -2.454
C -2.193 -0.665 -1.406
C 2.338 0.199 4.431
H -3.077 -1.094 -1.880
H -1.498 -2.630 -0.870
N 2.520 -0.783 3.545
H 1.765 1.407 -2.706
C -1.662 -1.669 -0.378
S 1.000 -0.877 -0.834
H 3.069 0.258 5.228
H 0.021 -2.178 0.847
H 1.820 -1.678 1.847
H -2.421 -1.822 0.391
H 1.194 1.882 5.119
H -0.118 2.650 -3.534
C 0.540 -0.026 2.401
C 0.373 0.994 3.337
C -0.055 1.621 -3.883
C 1.632 -0.881 2.555
H -0.466 1.666 3.236
C 0.914 0.806 -3.024
H -0.832 -1.270 -2.959
H -0.225 1.144 -1.227
C 0.089 0.302 -1.852
C 1.288 1.109 4.370
H -2.493 0.258 -0.915
S -1.706 0.847 -3.706

Vibrational wavenumbers, cm⁻¹: 24, 43, 55, 74, 117, 145, 164, 190, 211, 265, 302, 322, 325, 364, 378, 394, 426, 450, 476, 511, 527, 624, 653, 695, 702, 716, 754, 763, 800, 826, 845, 854, 886, 923, 939, 946, 981, 989, 993, 1017, 1025, 1042, 1055, 1064, 1086, 1102, 1127, 1143, 1149, 1174, 1193, 1212, 1217, 1233, 1254, 1273, 1281, 1292, 1305, 1314, 1351, 1360, 1366, 1374, 1394, 1400, 1452, 1476, 1493, 1501, 1507, 1515, 1616, 1635, 1731, 3031, 3036, 3043, 3053, 3057, 3074, 3080, 3084, 3106, 3124, 3132, 3178, 3182, 3202, 3215
Zero-point energy: 682 kJ/mol
Entropy at 298.15 K (vibrations below 60 cm^-1 counted as 60): 516.6 J/(mol K)
Rotational constants (GHz): 0.926, 0.206, 0.199

O=C(Oc1ccc2scnc2c1)C1CCCCCC1, C15H17NO2S

36
O=C(Oc1ccc2scnc2c1)C1CCCCCC1 C15H17NO2S
H 3.040 0.311 -2.037
H -0.350 -1.024 -1.508
H 2.303 -0.722 -0.099
C 2.101 0.728 -1.667
H 0.938 0.559 -4.933
H 2.358 1.634 -1.119
O 0.290 -0.380 1.355
C -0.551 0.130 2.339
C -2.640 0.073 3.470
H 2.328 -2.037 -2.510
C -1.820 -0.391 2.436
C 0.629 0.463 0.334
C -0.064 1.095 3.229
H -0.296 -1.190 -3.817
C 1.390 0.122 -4.040
N -3.937 -0.353 3.699
C 1.226 1.088 -2.869
C -0.867 1.561 4.252
H 2.459 0.026 -4.254
H -5.424 0.101 5.095
H 0.535 -2.167 -0.530
C 0.655 -1.395 -1.289
C -4.424 0.266 4.724
O 0.252 1.600 0.271
H 0.940 1.472 3.100
C -2.159 1.042 4.365
C 1.494 -0.260 -0.670
H -0.500 2.307 4.941
C 1.236 -1.998 -2.569
H 1.044 -1.880 -4.705
H -2.174 -1.136 1.739
C 0.796 -1.267 -3.836
S -3.390 1.413 5.519
H 0.178 1.158 -2.568
H 1.507 2.086 -3.209
H 0.898 -3.033 -2.641

Vibrational wavenumbers, cm⁻¹: 14, 26, 38, 47, 80, 131, 161, 189, 211, 231, 253, 295, 310, 321, 345, 348, 413, 434, 440, 495, 498, 514, 549, 564, 621, 655, 677, 709, 741, 746, 758, 782, 803, 837, 839, 851, 859, 866, 869, 893, 925, 959, 964, 977, 992, 1014, 1041, 1048, 1084, 1096, 1135, 1140, 1156, 1168, 1181, 1192, 1228, 1234, 1244, 1263, 1279, 1302, 1309, 1320, 1344, 1349, 1366, 1371, 1386, 1397, 1402, 1403, 1406, 1454, 1482, 1485, 1490, 1493, 1495, 1505, 1511, 1513, 1605, 1653, 1809, 3013, 3016, 3021, 3027, 3036, 3038, 3048, 3063, 3068, 3073, 3082, 3094, 3096, 3202, 3218, 3219, 3222
Zero-point energy: 778 kJ/mol
Entropy at 298.15 K (vibrations below 60 cm^-1 counted as 60): 542.0 J/(mol K)
Rotational constants (GHz): 1.059, 0.133, 0.127